# Bond dissociation enthalpies, computed (isolated molecules, 298.15 K, ±2 kJ/mol)

## NCC(CCl)Oc1ccccc1

bond  radicals formed                               bond dissociation enthalpy (kJ/mol)
C-H   NCC(CCl)Oc1cc[c]cc1 + [H] (hydrogen atom)     474.8
C-H   NCC(CCl)Oc1c[c]ccc1 + [H] (hydrogen atom)     471.4
C-H   NCC(CCl)Oc1[c]cccc1 + [H] (hydrogen atom)     471.4
C-O   NCC([O])CCl + [c]1ccccc1 (phenyl radical)     422.5
N-H   [NH]CC(CCl)Oc1ccccc1 + [H] (hydrogen atom)    422.4
C-H   NCC([CH]Cl)Oc1ccccc1 + [H] (hydrogen atom)    407.6
C-H   NC[C](CCl)Oc1ccccc1 + [H] (hydrogen atom)     397.8
C-H   N[CH]C(CCl)Oc1ccccc1 + [H] (hydrogen atom)    383.8
C-N   [NH2] (amino radical) + [CH2]C(CCl)Oc1ccccc1  366.4
C-C   NC[CH]Oc1ccccc1 + [CH2]Cl                     358.8
C-Cl  [CH2]C(CN)Oc1ccccc1 + [Cl] (chlorine atom)    352.4
C-C   [CH2]N + ClC[CH]Oc1ccccc1                     330.1
C-O   NC[CH]CCl + [O]c1ccccc1 (phenoxy radical)     277.9

## NCC(CN)CN

bond  radicals formed                       bond dissociation enthalpy (kJ/mol)
N-H   [NH]CC(CN)CN + [H] (hydrogen atom)    417.9
C-H   NC[C](CN)CN + [H] (hydrogen atom)     410.4
C-H   N[CH]C(CN)CN + [H] (hydrogen atom)    383.9
C-N   [NH2] (amino radical) + [CH2]C(CN)CN  357.7
C-C   [CH2]N + NC[CH]CN                     342.0